Relaxed molecules: calculated positions (Å); atoms in the order of the SMILES, hydrogens last

# COC(C[N+](=O)[O-])(OC)C(C)=O

atom x y z
C1 -1.671 1.763 0.275
O2 -0.471 1.503 -0.446
C3 0.012 0.199 -0.309
C4 1.159 0.156 -1.317
N5 1.966 -1.076 -1.111
O6 3.154 -0.946 -0.861
O7 1.376 -2.143 -1.201
O8 0.413 -0.098 0.995
C9 1.384 0.787 1.550
C10 -1.079 -0.839 -0.701
C11 -1.484 -1.873 0.302
O12 -1.572 -0.736 -1.797
H13 -1.560 1.496 1.326
H14 -1.850 2.830 0.187
H15 -2.512 1.221 -0.160
H16 1.820 1.005 -1.197
H17 0.744 0.113 -2.320
H18 2.355 0.661 1.071
H19 1.061 1.824 1.462
H20 1.467 0.516 2.597
H21 -2.286 -2.473 -0.117
H22 -1.804 -1.394 1.226
H23 -0.625 -2.495 0.546

Bonds of each atom but hydrogen, with their lengths:
C1: O2 1.424, H13 1.090, H14 1.085, H15 1.091
O2: C1 1.424, C3 1.397
C3: O2 1.397, C4 1.528, O8 1.396, C10 1.556
C4: C3 1.528, N5 1.487, H16 1.083, H17 1.086
N5: C4 1.487, O6 1.221, O7 1.223
O6: N5 1.221
O7: N5 1.223
O8: C3 1.396, C9 1.426
C9: O8 1.426, H18 1.090, H19 1.090, H20 1.085
C10: C3 1.556, C11 1.496, O12 1.206
C11: C10 1.496, H21 1.086, H22 1.089, H23 1.088
O12: C10 1.206

Double bonds: N5=O6, C10=O12

# C=CCC(=O)/C=C\C1CC1

atom x y z
C1 0.715 -0.079 3.894
C2 1.042 -0.868 2.871
C3 1.898 -0.442 1.714
C4 1.103 -0.497 0.417
O5 1.313 -1.375 -0.401
C6 0.079 0.555 0.262
C7 -0.701 0.746 -0.816
C8 -0.735 -0.025 -2.058
C9 -1.047 0.732 -3.333
C10 -2.079 -0.167 -2.745
H11 0.087 -0.433 4.697
H12 1.075 0.940 3.952
H13 0.667 -1.884 2.838
H14 2.257 0.575 1.880
H15 2.749 -1.110 1.596
H16 -0.034 1.227 1.102
H17 -1.401 1.578 -0.777
H18 -0.056 -0.856 -2.130
H19 -0.531 0.410 -4.225
H20 -1.196 1.798 -3.249
H21 -2.278 -1.111 -3.229
H22 -2.929 0.287 -2.260

Bonds of each atom but hydrogen, with their lengths:
C1: C2 1.333, H11 1.079, H12 1.082
C2: C1 1.333, C3 1.501, H13 1.083
C3: C2 1.501, C4 1.522, H14 1.091, H15 1.088
C4: C3 1.522, O5 1.218, C6 1.476
O5: C4 1.218
C6: C4 1.476, C7 1.344, H16 1.082
C7: C6 1.344, C8 1.462, H17 1.088
C8: C7 1.462, C9 1.515, C10 1.516, H18 1.076
C9: C8 1.515, C10 1.490, H19 1.080, H20 1.080
C10: C8 1.516, C9 1.490, H21 1.079, H22 1.079

Double bonds: C1=C2, C4=O5, C6=C7

C6=C7 Z: C4 and C8 on the same side